Conformers, computed (isolated molecules, atoms numbered as in the SMILES, hydrogens last, machine-learned potential, ±0.1 kcal/mol)

CCO[C@H](C#N)C(=O)Nc1nnsc1NOC

| conformer | shape | ΔE (kcal/mol) |
| --- | --- | --- |
| 1 | C1-C2-O3-C4 -179°; C2-O3-C4-C5 -69°; O3-C4-C7-O8 173°; C4-C7-N9-C10 179°; C7-N9-C10-N11 -147°; hydrogen bond N15-H···O8 1.93 Å | 0.00 |
| 2 | C1-C2-O3-C4 -67°; C2-O3-C4-C5 -61°; O3-C4-C7-O8 176°; C4-C7-N9-C10 178°; C7-N9-C10-N11 -147°; hydrogen bond N15-H···O8 1.92 Å | 1.01 |
| 3 | C1-C2-O3-C4 71°; C2-O3-C4-C5 -91°; O3-C4-C7-O8 -176°; C4-C7-N9-C10 -177°; C7-N9-C10-N11 145°; hydrogen bond N15-H···O8 1.93 Å | 1.09 |
| 4 | C1-C2-O3-C4 -175°; C2-O3-C4-C5 -154°; O3-C4-C7-O8 -166°; C4-C7-N9-C10 176°; C7-N9-C10-N11 -149°; hydrogen bond N15-H···O8 1.93 Å | 1.95 |
| 5 | C1-C2-O3-C4 -179°; C2-O3-C4-C5 -146°; O3-C4-C7-O8 -55°; C4-C7-N9-C10 -179°; C7-N9-C10-N11 146°; hydrogen bond N15-H···O8 1.92 Å | 3.97 |

Cc1ccc(Br)c(C(=O)O/N=C(/F)c2nnno2)c1

| conformer | shape | ΔE (kcal/mol) |
| --- | --- | --- |
| 1 | C5-C7-C8-O9 -135°; C7-C8-O10-N11 -175°; C8-O10-N11-C12 -179°; N11-C12-C14-N15 -173° | 0.00 |
| 2 | C5-C7-C8-O9 136°; C7-C8-O10-N11 174°; C8-O10-N11-C12 179°; N11-C12-C14-N15 -18° | 0.38 |
| 3 | C5-C7-C8-O9 137°; C7-C8-O10-N11 173°; C8-O10-N11-C12 174°; N11-C12-C14-N15 -8° | 0.48 |

Cc1ccc(Br)c(C(=O)O/N=C(\F)c2nnno2)c1

| conformer | shape | ΔE (kcal/mol) |
| --- | --- | --- |
| 1 | C5-C7-C8-O9 136°; C7-C8-O10-N11 174°; C8-O10-N11-C12 175°; N11-C12-C14-N15 177° | 0.00 |
| 2 | C5-C7-C8-O9 -138°; C7-C8-O10-N11 -175°; C8-O10-N11-C12 -177°; N11-C12-C14-N15 -178° | 0.01 |
| 3 | C5-C7-C8-O9 -118°; C7-C8-O10-N11 12°; C8-O10-N11-C12 -173°; N11-C12-C14-N15 -179° | 1.04 |
| 4 | C5-C7-C8-O9 -115°; C7-C8-O10-N11 9°; C8-O10-N11-C12 -175°; N11-C12-C14-N15 178° | 1.08 |
| 5 | C5-C7-C8-O9 138°; C7-C8-O10-N11 176°; C8-O10-N11-C12 177°; N11-C12-C14-N15 1° | 1.41 |

CC(=O)Oc1cccc(P(C)(C)=O)c1

| conformer | shape | ΔE (kcal/mol) |
| --- | --- | --- |
| 1 | C1-C2-O4-C5 179°; C2-O4-C5-C6 -132°; C8-C9-P10-C11 -128° | 0.00 |
| 2 | C1-C2-O4-C5 180°; C2-O4-C5-C6 -62°; C8-C9-P10-C11 -56° | 0.24 |
| 3 | C1-C2-O4-C5 -177°; C2-O4-C5-C6 -110°; C8-C9-P10-C11 -50° | 0.43 |
| 4 | C1-C2-O4-C5 180°; C2-O4-C5-C6 -65°; C8-C9-P10-C11 -125° | 0.44 |

CC(=O)c1snnc1Br

| conformer | shape | ΔE (kcal/mol) |
| --- | --- | --- |
| 1 | C1-C2-C4-S5 180° | 0.00 |
| 2 | C1-C2-C4-S5 1° | 1.69 |

O=[N+]([O-])[C@H]1CC[C@H]2C[C@H]21

| conformer | shape | ΔE (kcal/mol) |
| --- | --- | --- |
| 1 | O1-N2-C4-C5 145° | 0.00 |
| 2 | O1-N2-C4-C5 159° | 2.86 |